Reaction enthalpies from bond strengths, computed (isolated molecules, 298.15 K, bond dissociation enthalpies in kcal/mol, ±0.5 kcal/mol)

C=CCC(C)=O + CCl → C + C=CC(Cl)C(C)=O: ΔH -3.7 kcal/mol
  broken: H-C in C=CCC(C)=O 80.4, C-Cl in CCl 83.6
  formed: H-C in C 104.7, C-Cl in C=CC(Cl)C(C)=O 63.0

COCCCOS(C)(=O)=O + N → CS(N)(=O)=O + COCCCO: ΔH 5.1 kcal/mol
  broken: S-O in COCCCOS(C)(=O)=O 82.2, N-H in N 107.2
  formed: S-N in CS(N)(=O)=O 78.4, O-H in COCCCO 105.9

C=CCOC(C=C)P(C)C + C → C=CCOC(C)C=C + CPC: ΔH 6.2 kcal/mol
  broken: C-P in C=CCOC(C=C)P(C)C 54.2, C-H in C 104.7
  formed: C-C in C=CCOC(C)C=C 72.6, P-H in CPC 80.1